Calculated positions (Å), a relaxed molecule. Atoms in no particular order

atom x y z
H1 0.024 -1.536 -0.091
H2 -1.466 2.221 2.000
C3 0.411 -0.464 2.370
H4 2.646 -0.190 0.214
N5 1.527 0.509 -4.157
C6 -0.956 -1.898 0.190
C7 2.196 0.108 -1.859
C8 0.537 2.147 -0.997
C9 -0.686 -1.457 2.718
C10 -1.332 1.178 1.713
S11 -3.012 -2.523 1.562
C12 2.088 0.393 -0.506
H13 -3.964 -3.187 -0.585
H14 1.993 1.457 1.962
H15 1.311 1.271 -4.778
C16 -3.078 -2.775 -0.132
C17 -1.914 -2.398 -0.736
C18 0.639 1.869 -2.354
C19 1.071 1.655 1.424
H20 2.377 0.047 -4.431
C21 -1.409 -1.907 1.480
C22 1.250 1.413 -0.051
H23 0.767 2.687 1.607
H24 -0.183 -2.295 3.198
C25 1.469 0.840 -2.802
H26 -0.109 2.954 -0.671
H27 0.071 2.449 -3.071
H28 2.848 -0.690 -2.193
H29 -2.033 0.575 2.279
H30 -1.570 1.071 0.652
N31 0.035 0.789 1.992
H32 -1.745 -2.470 -1.799
H33 -1.388 -1.034 3.437
O34 1.584 -0.805 2.416

Bonds of each atom but hydrogen, with their lengths:
C3: C9 1.520, N31 1.362, O34 1.222
N5: H15 1.006, H20 1.005, C25 1.396
C6: H1 1.082, C17 1.423, C21 1.367
C7: C12 1.387, C25 1.398, H28 1.083
C8: C18 1.389, C22 1.394, H26 1.084
C9: C3 1.520, C21 1.503, H24 1.089, H33 1.090
C10: H2 1.090, H29 1.084, H30 1.093, N31 1.448
S11: C16 1.714, C21 1.719
C12: H4 1.082, C7 1.387, C22 1.396
C16: S11 1.714, H13 1.077, C17 1.364
C17: C6 1.423, C16 1.364, H32 1.079
C18: C8 1.389, C25 1.396, H27 1.083
C19: H14 1.086, C22 1.505, H23 1.091, N31 1.465
C21: C6 1.367, C9 1.503, S11 1.719
C22: C8 1.394, C12 1.396, C19 1.505
C25: N5 1.396, C7 1.398, C18 1.396
N31: C3 1.362, C10 1.448, C19 1.465
O34: C3 1.222

Double bond: C3=O34
Aromatic bonds: C6:C17, C6:C21, C7:C12, C7:C25, C8:C18, C8:C22, S11:C16, S11:C21, C12:C22, C16:C17, C18:C25

SMILES: CN(Cc1ccc(N)cc1)C(=O)Cc1cccs1

Atoms in the order of the SMILES: C10, N31, C19, C22, C8, C18, C25, N5, C7, C12, C3, O34, C9, C21, C6, C17, C16, S11